## Proton affinities (calculated, isolated molecules, 298.15 K, machine-learned potential, ±2 kJ/mol)

### O=CCC(=O)c1cccc(C=O)c1

ion formed	atom	proton affinity (kJ/mol)
O=CCC(=O)c1cccc(C=[OH+])c1	O	825
O=CCC(=[OH+])c1cccc(C=O)c1	O	823

### O=CCC(=O)c1cccc(CO)c1

ion formed	atom	proton affinity (kJ/mol)
O=CCC(=[OH+])c1cccc(CO)c1	O	894
O=CCC(=O)c1cccc(C[OH2+])c1	O	825

### O=CCC(=O)c1cccc(Cc2ccccc2)c1

ion formed	atom	proton affinity (kJ/mol)
O=CCC(=[OH+])c1cccc(Cc2ccccc2)c1	O	892

### O=CCC(=O)c1cccc(Cl)c1

ion formed	atom	proton affinity (kJ/mol)
O=CCC(=[OH+])c1cccc(Cl)c1	O	865

### O=CCC(=O)c1cccc(O)c1

ion formed	atom	proton affinity (kJ/mol)
O=CCC(=[OH+])c1cccc(O)c1	O	879
O=CCC(=O)c1cccc([OH2+])c1	O	734

### O=CCC(=O)c1cccc([N+](=O)[O-])c1

ion formed	atom	proton affinity (kJ/mol)
O=CCC(=[OH+])c1cccc([N+](=O)[O-])c1	O	847